Computed proton affinities (gas phase, 298.15 K, ±0.02 eV)

**COCC(N)CC#N**

| ion formed | atom | proton affinity (eV) |
| --- | --- | --- |
| COCC([NH3+])CC#N | N | 9.396 |
| COCC(N)CC#[NH+] | N | 8.580 |

**O=C(NCF)OCc1ccccc1**

| ion formed | atom | proton affinity (eV) |
| --- | --- | --- |
| [OH+]=C(NCF)OCc1ccccc1 | O | 8.915 |
| O=C(NCF)[OH+]Cc1ccccc1 | O | 7.969 |